Enthalpies of homolysis (calculated, gas phase, 298.15 K, from a machine-learned potential, ±2 kJ/mol)

**C#Cc1c[nH]c(C#N)n1**

bond: radicals formed; enthalpy of homolysis (kJ/mol)
- C-C: [C]#C + N#Cc1n[c]c[nH]1; 602.0
- C-C: C#Cc1c[nH][c]n1 + [C]#N; 560.7
- C-H: [C]#Cc1c[nH]c(C#N)n1 + hydrogen atom ([H]); 548.9
- C-H: C#Cc1[c][nH]c(C#N)n1 + hydrogen atom ([H]); 509.1
- N-H: C#CC1=C[N]C(C#N)=N1 + hydrogen atom ([H]); 392.2

**CC(=O)NC(CCCl)C[N+](=O)[O-]**

- N-H: CC(=O)[N]C(CCCl)C[N+](=O)[O-] + hydrogen atom ([H]); 453.2
- C-H: CC(=O)NC([CH]CCl)C[N+](=O)[O-] + hydrogen atom ([H]); 417.5
- C-H: CC(=O)NC([CH][N+](=O)[O-])CCCl + hydrogen atom ([H]); 414.7
- C-H: [CH2]C(=O)NC(CCCl)C[N+](=O)[O-] + hydrogen atom ([H]); 413.3
- C-N: acetyl radical (C[C]=O) + [NH]C(CCCl)C[N+](=O)[O-]; 413.2
- C-H: CC(=O)NC(C[CH]Cl)C[N+](=O)[O-] + hydrogen atom ([H]); 408.9
- C-N: CC([NH])=O + O=[N+]([O-])C[CH]CCCl; 402.0
- C-H: CC(=O)N[C](CCCl)C[N+](=O)[O-] + hydrogen atom ([H]); 390.2
- C-C: [CH2]C(C[N+](=O)[O-])NC(C)=O + [CH2]Cl; 374.9
- C-C: methyl radical ([CH3]) + O=[C]NC(CCCl)C[N+](=O)[O-]; 374.0
- C-Cl: [CH2]CC(C[N+](=O)[O-])NC(C)=O + chlorine atom ([Cl]); 353.7
- C-C: CC(=O)N[CH]CCCl + [CH2][N+](=O)[O-]; 353.0
- C-C: CC(=O)N[CH]C[N+](=O)[O-] + [CH2]CCl; 345.4
- C-N: [CH2]C(CCCl)NC(C)=O + O=[N+][O-]; 261.4